# Vibrations, calculated (isolated molecules, harmonic)

## CC(=O)N[C@H]1[C@@H](CO/C=N/O)[C@H]2CC[C@@H]2[C@H]1C(=O)O, C12H18N2O5

Harmonic vibrations (cm^-1): 12, 29, 33, 39, 53, 71, 85, 96, 130, 156, 165, 196, 219, 233, 254, 274, 291, 302, 340, 385, 403, 408, 425, 465, 507, 533, 579, 607, 639, 648, 667, 684, 709, 718, 791, 809, 817, 866, 901, 925, 940, 958, 965, 977, 1003, 1013, 1020, 1028, 1041, 1061, 1064, 1082, 1135, 1149, 1159, 1182, 1188, 1216, 1221, 1227, 1245, 1251, 1254, 1271, 1277, 1287, 1304, 1305, 1316, 1322, 1372, 1380, 1401, 1403, 1409, 1440, 1445, 1455, 1481, 1490, 1495, 1507, 1512, 1550, 1699, 1739, 1789, 3005, 3036, 3052, 3057, 3070, 3078, 3085, 3094, 3108, 3111, 3136, 3142, 3148, 3149, 3183, 3607, 3758, 3859
Zero-point energy: 803 kJ/mol
Entropy at 298.15 K (vibrations below 60 cm^-1 counted as 60): 599.7 J/(mol K)
Rotational constants (GHz): 0.421, 0.278, 0.207

## CC(=O)N[C@H]1[C@@H](Cl)[C@H]2C[C@H](C(F)(F)F)C[C@@H]2S[C@@]1(C)C#CC#N, C15H16ClF3N2OS

Harmonic vibrations (cm^-1): 19, 23, 31, 43, 50, 54, 69, 75, 91, 109, 141, 154, 194, 195, 221, 226, 242, 249, 253, 265, 271, 292, 309, 337, 359, 401, 433, 454, 466, 474, 491, 502, 511, 528, 542, 577, 589, 615, 625, 638, 650, 676, 699, 742, 783, 801, 818, 893, 918, 955, 968, 974, 1002, 1015, 1029, 1060, 1067, 1071, 1086, 1100, 1105, 1128, 1140, 1161, 1177, 1197, 1199, 1219, 1228, 1259, 1264, 1274, 1292, 1302, 1308, 1314, 1330, 1344, 1352, 1366, 1377, 1408, 1409, 1415, 1426, 1480, 1487, 1495, 1500, 1502, 1508, 1538, 1750, 2196, 2340, 3020, 3045, 3054, 3060, 3062, 3069, 3079, 3095, 3099, 3131, 3136, 3142, 3145, 3148, 3151, 3630
Zero-point energy: 773 kJ/mol
Entropy at 298.15 K (vibrations below 60 cm^-1 counted as 60): 675.8 J/(mol K)
Rotational constants (GHz): 0.324, 0.133, 0.118